Computed reaction energies (gas phase, 298.15 K, ±4 kJ/mol):

reaction: type, heat of reaction (kJ/mol)
- O=C(O)c1cccc(S(=O)(=O)NCCO)c1 -> O=S(=O)(NCCO)c1ccccc1 + O=C=O: loss of carbon dioxide, -21.1